Enthalpies of isomers of C13H15ClO4S3, calculated (gas phase, 298.15 K, ±0.3 kcal/mol)

isomer	enthalpy above the lowest of these (kcal/mol)
CS(=O)(=O)/C(=C\c1ccccc1)[C@@H]1C[C@@](Cl)(S(C)(=O)=O)S1	2.9
CS(=O)(=O)/C(=C\c1ccccc1)[C@@H]1C[C@](Cl)(S(C)(=O)=O)S1	1.4
CS(=O)(=O)/C(=C/c1ccccc1)[C@@H]1C[C@@](Cl)(S(C)(=O)=O)S1	0.1
CS(=O)(=O)/C(=C/c1ccccc1)[C@@H]1C[C@](Cl)(S(C)(=O)=O)S1	0.0